Calculated positions (Å), relaxed molecules. Atoms in no particular order

H1: at (-0.679, -2.866, 3.133)
C2: at (0.002, 0.897, -0.649)
H3: at (1.631, 1.275, 2.169)
C4: at (1.132, -0.320, 0.782)
C5: at (-0.754, 1.100, -1.824)
O6: at (0.715, -2.522, 1.720)
C7: at (1.152, 0.952, 1.261)
H8: at (2.247, -2.104, 0.502)
C9: at (0.000, -2.068, 2.849)
C10: at (-1.400, 1.285, -2.829)
H11: at (-0.573, -1.166, 2.627)
O12: at (0.434, -0.372, -0.384)
H13: at (-1.524, 1.802, -4.866)
C14: at (0.419, 1.748, 0.331)
H15: at (0.218, 2.803, 0.370)
C16: at (-2.172, 1.502, -4.045)
H17: at (-2.688, 0.588, -4.334)
H18: at (0.679, -1.857, 3.682)
H19: at (-2.917, 2.281, -3.894)
H20: at (2.384, -1.361, 2.108)
C21: at (1.694, -1.599, 1.290)

Bonds of each atom but hydrogen, with their lengths:
C2: C5 1.412, O12 1.366, C14 1.363
C4: C7 1.359, O12 1.360, C21 1.487
C5: C2 1.412, C10 1.209
O6: C9 1.411, C21 1.413
C7: H3 1.076, C4 1.359, C14 1.427
C9: H1 1.086, O6 1.411, H11 1.091, H18 1.095
C10: C5 1.209, C16 1.457
O12: C2 1.366, C4 1.360
C14: C2 1.363, C7 1.427, H15 1.075
C16: C10 1.457, H13 1.088, H17 1.089, H19 1.088
C21: C4 1.487, O6 1.413, H8 1.087, H20 1.096

Triple bond: C5#C10
Aromatic bonds: C2:O12, C2:C14, C4:C7, C4:O12, C7:C14

SMILES: CC#Cc1ccc(COC)o1

Atoms in the order of the SMILES: C16, C10, C5, C2, C14, C7, C4, C21, O6, C9, O12

---

C1: at (0.709, -1.474, 0.971)
C2: at (2.123, -3.082, -0.156)
H3: at (1.249, 4.114, 1.447)
H4: at (-1.636, -0.666, 1.871)
H5: at (-0.023, 3.276, 2.385)
H6: at (1.327, 2.347, 1.719)
C7: at (-0.805, 1.958, 0.221)
H8: at (1.419, -3.747, -2.076)
C9: at (0.674, 3.200, 1.554)
O10: at (-1.348, -0.806, -0.160)
H11: at (-0.635, -2.357, -2.009)
H12: at (0.392, 0.811, -1.823)
H13: at (-2.750, 0.227, 0.818)
C14: at (-1.706, -0.042, 0.980)
C15: at (1.859, -2.260, 0.930)
H16: at (2.554, -2.217, 1.757)
H17: at (3.019, -3.685, -0.179)
O18: at (-1.082, 0.725, -3.188)
C19: at (-1.448, 1.888, -1.133)
H20: at (0.535, -0.813, 1.807)
H21: at (-2.444, 1.452, -1.083)
C22: at (-0.186, -1.531, -0.092)
C23: at (1.223, -3.118, -1.220)
N24: at (-0.886, 1.130, 1.182)
H25: at (-1.530, 2.898, -1.534)
C26: at (0.073, -2.345, -1.193)
O27: at (-0.035, 3.053, 0.323)
C28: at (-0.639, 1.066, -2.123)

Bonds of each atom but hydrogen, with their lengths:
C1: C15 1.394, H20 1.080, C22 1.391
C2: C15 1.387, H17 1.080, C23 1.394
C7: C19 1.501, N24 1.271, O27 1.343
C9: H3 1.085, H5 1.087, H6 1.087, O27 1.428
O10: C14 1.418, C22 1.371
C14: H4 1.090, O10 1.418, H13 1.090, N24 1.445
C15: C1 1.394, C2 1.387, H16 1.081
O18: C28 1.203
C19: C7 1.501, H21 1.088, H25 1.090, C28 1.520
C22: C1 1.391, O10 1.371, C26 1.394
C23: C2 1.394, H8 1.080, C26 1.386
N24: C7 1.271, C14 1.445
C26: H11 1.080, C22 1.394, C23 1.386
O27: C7 1.343, C9 1.428
C28: H12 1.104, O18 1.203, C19 1.520

Double bonds: C7=N24, O18=C28
Aromatic bonds: C1:C15, C1:C22, C2:C15, C2:C23, C22:C26, C23:C26

C7=N24 E: O27 and C14 on opposite sides

SMILES: CO/C(CC=O)=N/COc1ccccc1

Atoms in the order of the SMILES: C9, O27, C7, C19, C28, O18, N24, C14, O10, C22, C1, C15, C2, C23, C26

---

C1: at (0.116, -0.155, 1.463)
C2: at (1.512, 0.558, -0.477)
H3: at (-0.934, -4.093, -0.750)
C4: at (-0.782, -2.004, -1.471)
C5: at (1.216, -0.582, -1.101)
H6: at (0.953, -2.569, -0.421)
H7: at (-0.299, 0.057, 2.441)
C8: at (0.339, 3.039, 1.913)
H9: at (-1.470, -1.191, -1.665)
H10: at (0.476, -3.362, -2.687)
N11: at (0.332, 2.192, 0.848)
C12: at (-0.519, -2.946, -2.608)
H13: at (0.058, 5.137, 2.063)
O14: at (1.001, 2.826, 2.914)
H15: at (1.856, 1.061, 1.571)
H16: at (-0.338, 2.342, 0.114)
H17: at (-0.911, 4.406, 0.765)
H18: at (-0.849, -2.005, 1.297)
C19: at (-0.181, -1.290, 0.832)
H20: at (-1.361, 4.182, 2.467)
C21: at (-1.366, -3.385, -1.444)
C22: at (1.015, 0.903, 0.892)
H23: at (-2.428, -3.497, -1.603)
H24: at (2.141, 1.297, -0.958)
H25: at (-1.009, -2.763, -3.552)
H26: at (1.609, -0.764, -2.095)
C27: at (0.348, -1.657, -0.522)
C28: at (-0.526, 4.268, 1.774)

Bonds of each atom but hydrogen, with their lengths:
C1: H7 1.083, C19 1.332, C22 1.501
C2: C5 1.333, C22 1.497, H24 1.083
C4: H9 1.083, C12 1.500, C21 1.500, C27 1.516
C5: C2 1.333, H26 1.084, C27 1.498
C8: N11 1.361, O14 1.219, C28 1.509
N11: C8 1.361, H16 1.005, C22 1.459
C12: C4 1.500, H10 1.081, C21 1.505, H25 1.079
O14: C8 1.219
C19: C1 1.332, H18 1.083, C27 1.499
C21: H3 1.081, C4 1.500, C12 1.505, H23 1.080
C22: C1 1.501, C2 1.497, N11 1.459, H15 1.092
C27: C4 1.516, C5 1.498, H6 1.099, C19 1.499
C28: C8 1.509, H13 1.086, H17 1.089, H20 1.089

Double bonds: C1=C19, C2=C5, C8=O14

C27 [C@@H]: H6, C4, C5 clockwise seen from C19

SMILES: CC(=O)N[C@H]1C=C[C@@H](C2CC2)C=C1

Atoms in the order of the SMILES: C28, C8, O14, N11, C22, C1, C19, C27, C4, C21, C12, C5, C2

---

C1: at (-0.254, -1.074, 0.577)
O2: at (0.876, 2.085, 0.282)
H3: at (-0.687, -0.155, -1.280)
C4: at (-0.464, 0.155, -0.260)
C5: at (0.753, 1.035, -0.242)
F6: at (-1.334, -1.870, 0.496)
F7: at (1.750, 0.480, -0.947)
H8: at (-1.316, 0.705, 0.131)
O9: at (0.676, -1.360, 1.241)

Bonds of each atom but hydrogen, with their lengths:
C1: C4 1.502, F6 1.344, O9 1.178
O2: C5 1.180
C4: C1 1.502, H3 1.089, C5 1.502, H8 1.087
C5: O2 1.180, C4 1.502, F7 1.341
F6: C1 1.344
F7: C5 1.341
O9: C1 1.178

Double bonds: C1=O9, O2=C5

SMILES: O=C(F)CC(=O)F

Atoms in the order of the SMILES: O9, C1, F6, C4, C5, O2, F7

---

C1: at (-1.603, 0.115, 1.420)
H2: at (-0.834, -3.224, -0.193)
H3: at (0.665, 0.227, -1.747)
C4: at (-0.075, -1.260, 0.219)
C5: at (0.591, 1.098, 0.824)
O6: at (1.602, 1.938, -2.427)
C7: at (-1.041, -2.259, 0.254)
H8: at (0.890, -1.459, -0.224)
H9: at (-1.873, 1.043, 1.907)
H10: at (2.056, 2.344, -0.010)
N11: at (-2.242, -2.121, 0.817)
H12: at (1.624, 1.570, -3.315)
H13: at (0.593, 1.686, 1.734)
C14: at (1.480, 0.908, -1.519)
Br15: at (3.088, -0.285, -1.629)
C16: at (-0.358, -0.025, 0.803)
C17: at (1.410, 1.489, -0.160)
C18: at (-2.500, -0.943, 1.393)
H19: at (-3.473, -0.843, 1.855)

Bonds of each atom but hydrogen, with their lengths:
C1: H9 1.082, C16 1.397, C18 1.387
C4: C7 1.390, H8 1.080, C16 1.395
C5: H13 1.083, C16 1.470, C17 1.339
O6: H12 0.961, C14 1.378
C7: H2 1.083, C4 1.390, N11 1.334
N11: C7 1.334, C18 1.336
C14: H3 1.086, O6 1.378, Br15 2.005, C17 1.480
Br15: C14 2.005
C16: C1 1.397, C4 1.395, C5 1.470
C17: C5 1.339, H10 1.082, C14 1.480
C18: C1 1.387, N11 1.336, H19 1.082

Double bond: C5=C17
Aromatic bonds: C1:C16, C1:C18, C4:C7, C4:C16, C7:N11, N11:C18

C14 [C@@H]: H3, Br15, C17 clockwise seen from O6
C17=C5 Z: C14 and C16 on the same side

SMILES: O[C@@H](Br)/C=C\c1ccncc1

Atoms in the order of the SMILES: O6, C14, Br15, C17, C5, C16, C4, C7, N11, C18, C1

---

C1: at (2.142, -1.895, 1.375)
C2: at (-0.809, -0.012, -1.485)
C3: at (0.777, 0.528, 1.486)
H4: at (2.679, -2.832, 1.356)
H5: at (1.272, 0.451, -1.812)
H6: at (1.007, 0.365, 3.631)
H7: at (-2.848, -0.275, -0.905)
C8: at (1.870, -1.282, 2.584)
C9: at (1.715, -1.272, 0.208)
C10: at (0.532, 0.583, -1.019)
C11: at (-1.133, 0.538, -2.851)
H12: at (1.925, -1.737, -0.747)
H13: at (-1.698, -0.307, 0.431)
H14: at (-2.766, 1.738, 0.565)
H15: at (-0.663, -1.090, -1.626)
H16: at (0.238, 1.466, 1.523)
N17: at (-2.129, 1.623, -0.211)
C18: at (-1.950, 0.200, -0.499)
C19: at (1.028, -0.058, 0.245)
O20: at (-2.161, 1.100, -3.143)
H21: at (0.398, 1.653, -0.862)
H22: at (-2.558, 2.068, -1.012)
F23: at (2.279, -1.877, 3.718)
H24: at (-0.340, 0.403, -3.611)
C25: at (1.195, -0.079, 2.665)

Bonds of each atom but hydrogen, with their lengths:
C1: H4 1.080, C8 1.383, C9 1.390
C2: C10 1.539, C11 1.508, H15 1.097, C18 1.523
C3: H16 1.082, C19 1.395, C25 1.390
C8: C1 1.383, F23 1.344, C25 1.382
C9: C1 1.390, H12 1.083, C19 1.395
C10: C2 1.539, H5 1.093, C19 1.502, H21 1.090
C11: C2 1.508, O20 1.207, H24 1.107
N17: H14 1.011, C18 1.463, H22 1.012
C18: C2 1.523, H7 1.094, H13 1.089, N17 1.463
C19: C3 1.395, C9 1.395, C10 1.502
O20: C11 1.207
F23: C8 1.344
C25: C3 1.390, H6 1.080, C8 1.382

Double bond: C11=O20
Aromatic bonds: C1:C8, C1:C9, C3:C19, C3:C25, C8:C25, C9:C19

C2 [C@@H]: H15, C11, C10 clockwise seen from C18

SMILES: NC[C@@H](C=O)Cc1ccc(F)cc1

Atoms in the order of the SMILES: N17, C18, C2, C11, O20, C10, C19, C3, C25, C8, F23, C1, C9